Geometry (calculated, isolated molecules, Å, at the energy minimum):

C#CSc1cc([N+](=O)[O-])c[nH]1, C6H4N2O2S:

Rotational constants (GHz): 2.603, 0.467, 0.450

15
C6H4N2O2S
C 0.0655 0.3333 -3.9287
C 0.1591 -0.4989 -3.0573
S 0.3190 -1.7302 -1.9070
C 0.2092 -0.8098 -0.4282
C -0.8153 -0.7281 0.4826
C -0.3382 0.1091 1.5152
N -1.0575 0.4924 2.6931
O -2.1906 0.0513 2.8279
O -0.4903 1.2360 3.4850
C 0.9420 0.5189 1.2229
N 1.2648 -0.0573 0.0407
H -0.0328 1.0688 -4.6884
H -1.7791 -1.1977 0.4196
H 1.6087 1.1583 1.7702
H 2.1355 0.0539 -0.4476

C#CSc1cccc(S[C@@H]2CC[C@@H]3CCC[C@H]3CN2)c1, C17H21NS2:

Rotational constants (GHz): 0.486, 0.141, 0.121

41
C17H21NS2
C 5.6323 -3.4097 -3.0017
C 4.8496 -3.2847 -2.0876
S 3.7488 -3.1986 -0.8224
C 3.7142 -1.4629 -0.4603
C 4.4301 -0.5054 -1.1695
C 4.3206 0.8321 -0.8020
C 3.4997 1.2146 0.2514
C 2.7818 0.2474 0.9578
S 1.7217 0.7275 2.2897
C 0.1049 0.6480 1.4205
C -0.8931 1.3584 2.3419
C -2.3656 1.1379 1.9786
C -2.6665 1.0533 0.4866
C -4.1346 1.3012 0.1424
C -4.3023 0.7549 -1.2848
C -3.1590 -0.2729 -1.4694
C -2.4413 -0.3383 -0.1161
C -0.9935 -0.7935 -0.2124
N -0.2085 -0.6988 1.0130
C 2.8967 -1.0951 0.6075
H 6.3216 -3.5211 -3.8016
H 5.0642 -0.8007 -1.9924
H 4.8789 1.5794 -1.3482
H 3.4079 2.2538 0.5325
H 0.2310 1.2280 0.5054
H -0.7259 1.0323 3.3720
H -0.6578 2.4238 2.3140
H -2.9450 1.9502 2.4230
H -2.7315 0.2184 2.4442
H -2.0534 1.7806 -0.0626
H -4.4186 2.3490 0.2356
H -4.7533 0.7320 0.8417
H -5.2830 0.3066 -1.4316
H -4.2089 1.5595 -2.0130
H -2.4578 0.0730 -2.2322
H -3.5204 -1.2489 -1.7899
H -2.9775 -1.0418 0.5347
H -0.4760 -0.1930 -0.9663
H -0.9559 -1.8277 -0.5612
H -0.6129 -1.2320 1.7722
H 2.3384 -1.8368 1.1604

C#CSc1nnno1, C3HN3OS:

Rotational constants (GHz): 4.697, 1.270, 1.000

9
C3HN3OS
C 1.7995 1.9935 -0.6083
C 1.0516 1.1247 -0.9850
S 0.0510 -0.0523 -1.6526
C -0.6350 -0.7331 -0.2094
N -1.4910 -1.7133 -0.2308
N -1.7604 -1.9229 1.1018
N -1.1347 -1.1523 1.8504
O -0.3346 -0.2995 0.9963
H 2.4536 2.7554 -0.2623

C#CSc1sc2ccc(NC)cc2c1C#N, C12H8N2S2:

Rotational constants (GHz): 0.913, 0.265, 0.206

24
C12H8N2S2
C 2.6671 3.7645 -3.9494
C 2.8788 2.7406 -3.3433
S 3.2595 1.3137 -2.5401
C 1.7823 1.0430 -1.6438
S 0.4315 2.1087 -1.6895
C -0.4466 1.0958 -0.5830
C -1.7358 1.3046 -0.0861
C -2.2625 0.3787 0.7870
C -1.5308 -0.7640 1.1913
N -2.1399 -1.6729 2.0387
C -1.3487 -2.6874 2.6989
C -0.2462 -0.9626 0.7002
C 0.2903 -0.0289 -0.1956
C 1.5844 -0.0397 -0.8245
C 2.5566 -1.0568 -0.6238
N 3.3438 -1.8916 -0.4544
H 2.4752 4.6641 -4.4802
H -2.3136 2.1699 -0.3784
H -3.2643 0.5182 1.1720
H -2.8722 -1.2769 2.6008
H -0.4957 -2.2720 3.2447
H -0.9720 -3.4047 1.9708
H -1.9850 -3.2246 3.3961
H 0.3437 -1.8197 0.9914